Enthalpies of homolysis of COCC(N)CC=O (calculated, gas phase, 298.15 K, ±0.5 kcal/mol)

{"bond": "C-O", "radicals_formed": "methyl radical, [CH3] + NC(C[O])CC=O", "enthalpy_of_homolysis_kcal_per_mol": 83.9}
{"bond": "C-O", "radicals_formed": "methoxy radical, C[O] + [CH2]C(N)CC=O", "enthalpy_of_homolysis_kcal_per_mol": 86.5}
{"bond": "C-C", "radicals_formed": "[CH2]OC + N[CH]CC=O", "enthalpy_of_homolysis_kcal_per_mol": 80.0}
{"bond": "C-N", "radicals_formed": "COC[CH]CC=O + amino radical, [NH2]", "enthalpy_of_homolysis_kcal_per_mol": 87.7}
{"bond": "C-C", "radicals_formed": "COC[CH]N + [CH2]C=O", "enthalpy_of_homolysis_kcal_per_mol": 76.7}
{"bond": "C-C", "radicals_formed": "[CH2]C(N)COC + formyl radical, [CH]=O", "enthalpy_of_homolysis_kcal_per_mol": 84.3}
{"bond": "C-H", "radicals_formed": "[CH2]OCC(N)CC=O + hydrogen atom, [H]", "enthalpy_of_homolysis_kcal_per_mol": 96.4}
{"bond": "C-H", "radicals_formed": "CO[CH]C(N)CC=O + hydrogen atom, [H]", "enthalpy_of_homolysis_kcal_per_mol": 96.3}
{"bond": "C-H", "radicals_formed": "COC[C](N)CC=O + hydrogen atom, [H]", "enthalpy_of_homolysis_kcal_per_mol": 92.3}
{"bond": "N-H", "radicals_formed": "COCC([NH])CC=O + hydrogen atom, [H]", "enthalpy_of_homolysis_kcal_per_mol": 101.9}
{"bond": "C-H", "radicals_formed": "COCC(N)[CH]C=O + hydrogen atom, [H]", "enthalpy_of_homolysis_kcal_per_mol": 91.4}
{"bond": "C-H", "radicals_formed": "COCC(N)C[C]=O + hydrogen atom, [H]", "enthalpy_of_homolysis_kcal_per_mol": 89.1}